Isomers, calculated (gas phase, 298.15 K, from a machine-learned potential, ±0.3 kcal/mol):

C10H16N6O5S:

isomer	ΔH relative to the lowest isomer listed (kcal/mol)
C[C@@](CNC(=O)Nc1nnno1)(C[N+](=O)[O-])[C@@H]1COCSC1	0.0
C[C@@](CNC(=O)Nc1nnno1)(C[N+](=O)[O-])[C@H]1COCSC1	2.0

C13H20N4O5S:

isomer	ΔH relative to the lowest isomer listed (kcal/mol)
CCO[C@@]1(C)Cc2c([nH]c(O)c2S[C@H](NC=O)OC/C=N/O)N1	0.0
CCO[C@@]1(C)Cc2c([nH]c(O)c2S[C@H](NC=O)OC/C=N\O)N1	0.1
CCO[C@@]1(C)Cc2c([nH]c(O)c2S[C@@H](NC=O)OC/C=N/O)N1	1.1
CCO[C@@]1(C)Cc2c([nH]c(O)c2S[C@@H](NC=O)OC/C=N\O)N1	3.3

C12H14O5S:

isomer	ΔH relative to the lowest isomer listed (kcal/mol)
COc1ccc(/C=C/C(=O)OCS(C)(=O)=O)cc1	0.0
COc1ccc(/C=C\C(=O)OCS(C)(=O)=O)cc1	3.8